Electron affinities of radicals (calculated, isolated molecules, 298.15 K, machine-learned potential, ±1.9 kJ/mol)

| radical | anion | electron affinity (kJ/mol) |
| --- | --- | --- |
| [NH]C1CCCCOC1 | [NH-]C1CCCCOC1 | 101 |
| CSc1c[nH]c([NH])n1 | CSc1c[nH]c([NH-])n1 | 159 |
| CSC1=C[N]C(N)=N1 | CSc1c[n-]c(N)n1 | 190 |
| CCC([O])CSC | CCC([O-])CSC | 218 |